# Calculated conformers (isolated molecules, atoms numbered as in the SMILES, hydrogens last, ±0.4 kJ/mol)

## C1CC[C@H](CCC[C@@H]2CCc3nonc32)NC1

| conformer | shape | energy above the lowest (kJ/mol) |
| --- | --- | --- |
| 1 | C3-C4-C5-C6 174°; C4-C5-C6-C7 -179°; C5-C6-C7-C8 180°; C6-C7-C8-C9 178°; C5 on C4 equatorial | 0.0 |
| 2 | C3-C4-C5-C6 64°; C4-C5-C6-C7 175°; C5-C6-C7-C8 179°; C6-C7-C8-C9 -177°; C5 on C4 equatorial | 0.6 |
| 3 | C3-C4-C5-C6 176°; C4-C5-C6-C7 -171°; C5-C6-C7-C8 -64°; C6-C7-C8-C9 -61°; C5 on C4 equatorial | 2.2 |
| 4 | C3-C4-C5-C6 59°; C4-C5-C6-C7 59°; C5-C6-C7-C8 174°; C6-C7-C8-C9 -65°; C5 on C4 equatorial | 4.6 |
| 5 | C3-C4-C5-C6 66°; C4-C5-C6-C7 -179°; C5-C6-C7-C8 -65°; C6-C7-C8-C9 -61°; C5 on C4 equatorial | 5.3 |

## CC(=O)COC(=O)CCO

| conformer | shape | energy above the lowest (kJ/mol) |
| --- | --- | --- |
| 1 | C1-C2-C4-O5 -174°; C2-C4-O5-C6 71°; C4-O5-C6-O7 9°; O5-C6-C8-C9 97°; C6-C8-C9-O10 -67°; hydrogen bond O10-H···O3 2.01 Å | 0.0 |
| 2 | C1-C2-C4-O5 171°; C2-C4-O5-C6 -71°; C4-O5-C6-O7 -9°; O5-C6-C8-C9 -53°; C6-C8-C9-O10 -58°; hydrogen bond O10-H···O3 2.02 Å | 0.8 |
| 3 | C1-C2-C4-O5 -174°; C2-C4-O5-C6 71°; C4-O5-C6-O7 8°; O5-C6-C8-C9 -167°; C6-C8-C9-O10 -64°; hydrogen bond O10-H···O7 2.14 Å | 4.6 |
| 4 | C1-C2-C4-O5 -8°; C2-C4-O5-C6 -78°; C4-O5-C6-O7 0°; O5-C6-C8-C9 177°; C6-C8-C9-O10 62°; hydrogen bond O10-H···O7 2.18 Å | 6.8 |
| 5 | C1-C2-C4-O5 174°; C2-C4-O5-C6 -72°; C4-O5-C6-O7 -6°; O5-C6-C8-C9 151°; C6-C8-C9-O10 -71° | 13.7 |